**Calculated effects of one substituent (isolated molecules, 298.15 K, ±0.02 eV)**

Bond dissociation enthalpy

substituent: molecule; product; bond dissociation enthalpy (eV)
formyl: O=CCNCF; O=C[CH]NCF + [H]; 3.364
acetyl: CC(=O)CNCF; CC(=O)[CH]NCF + [H]; 3.439
carboxy: O=C(O)CNCF; O=C(O)[CH]NCF + [H]; 3.561
ethynyl: C#CCNCF; C#C[CH]NCF + [H]; 3.575
nitro: O=[N+]([O-])CNCF; O=[N+]([O-])[CH]NCF + [H]; 3.749
carbamoyl: NC(=O)CNCF; NC(=O)[CH]NCF + [H]; 3.831
methylthio: CSCNCF; CS[CH]NCF + [H]; 3.958
mercapto: FCNCS; FCN[CH]S + [H]; 3.968
amino: NCNCF; N[CH]NCF + [H]; 4.004
cyclopropyl: FCNCC1CC1; FCN[CH]C1CC1 + [H]; 4.063
benzyl: FCNCCc1ccccc1; FCN[CH]Cc1ccccc1 + [H]; 4.066
isopropyl: CC(C)CNCF; CC(C)[CH]NCF + [H]; 4.081
trifluoromethyl: FCNCC(F)(F)F; FCN[CH]C(F)(F)F + [H]; 4.081
methoxy: COCNCF; CO[CH]NCF + [H]; 4.098
hydroxymethyl: OCCNCF; OC[CH]NCF + [H]; 4.122
chloro: FCNCCl; FCN[CH]Cl + [H]; 4.141
bromo: FCNCBr; FCN[CH]Br + [H]; 4.158
hydroxy: OCNCF; O[CH]NCF + [H]; 4.173
acetamido: CC(=O)NCNCF; CC(=O)N[CH]NCF + [H]; 4.179
acetoxy: CC(=O)OCNCF; CC(=O)O[CH]NCF + [H]; 4.287

formyl: O=CC(CO)CC(F)F; O=C[CH]CC(F)F + [CH2]O; 3.375
dimethylphosphino: CP(C)C(CO)CC(F)F; CP(C)[CH]CC(F)F + [CH2]O; 3.441
methoxy: COC(CO)CC(F)F; CO[CH]CC(F)F + [CH2]O; 3.633
cyclopropyl: OCC(CC(F)F)C1CC1; [CH2]O + FC(F)C[CH]C1CC1; 3.634
hydroxy: OCC(O)CC(F)F; [CH2]O + O[CH]CC(F)F; 3.677
H: OCCCC(F)F; [CH2]O + [CH2]CC(F)F; 3.769

Proton affinity

substituent: molecule; product; proton affinity (eV)
nitro: O=[N+]([O-])c1cnc(-c2ccccc2)cn1; O=[N+]([O-])c1c[nH+]c(-c2ccccc2)cn1; 8.935
trifluoromethyl: FC(F)(F)c1cnc(-c2ccccc2)cn1; FC(F)(F)c1c[nH+]c(-c2ccccc2)cn1; 9.121
fluoro: Fc1cnc(-c2ccccc2)cn1; Fc1c[nH+]c(-c2ccccc2)cn1; 9.170
carboxy: O=C(O)c1cnc(-c2ccccc2)cn1; O=C(O)c1c[nH+]c(-c2ccccc2)cn1; 9.210
chloro: Clc1cnc(-c2ccccc2)cn1; Clc1c[nH+]c(-c2ccccc2)cn1; 9.232
formyl: O=Cc1cnc(-c2ccccc2)cn1; O=Cc1c[nH+]c(-c2ccccc2)cn1; 9.248
bromo: Brc1cnc(-c2ccccc2)cn1; Brc1c[nH+]c(-c2ccccc2)cn1; 9.251
acetyl: CC(=O)c1cnc(-c2ccccc2)cn1; CC(=O)c1c[nH+]c(-c2ccccc2)cn1; 9.381
methoxycarbonyl: COC(=O)c1cnc(-c2ccccc2)cn1; COC(=O)c1c[nH+]c(-c2ccccc2)cn1; 9.416
mercapto: Sc1cnc(-c2ccccc2)cn1; Sc1c[nH+]c(-c2ccccc2)cn1; 9.436
H: c1ccc(-c2cnccn2)cc1; c1ccc(-c2cncc[nH+]2)cc1; 9.439
hydroxy: Oc1cnc(-c2ccccc2)cn1; Oc1c[nH+]c(-c2ccccc2)cn1; 9.452
vinyl: C=Cc1cnc(-c2ccccc2)cn1; C=Cc1c[nH+]c(-c2ccccc2)cn1; 9.571
methoxy: COc1cnc(-c2ccccc2)cn1; COc1c[nH+]c(-c2ccccc2)cn1; 9.579
ethyl: CCc1cnc(-c2ccccc2)cn1; CCc1c[nH+]c(-c2ccccc2)cn1; 9.610
isopropyl: CC(C)c1cnc(-c2ccccc2)cn1; CC(C)c1c[nH+]c(-c2ccccc2)cn1; 9.637
cyclopropyl: c1ccc(-c2cnc(C3CC3)cn2)cc1; c1ccc(-c2cnc(C3CC3)c[nH+]2)cc1; 9.667
amino: Nc1cnc(-c2ccccc2)cn1; Nc1c[nH+]c(-c2ccccc2)cn1; 9.695
acetamido: CC(=O)Nc1cnc(-c2ccccc2)cn1; CC(=O)Nc1c[nH+]c(-c2ccccc2)cn1; 9.704
dimethylamino: CN(C)c1cnc(-c2ccccc2)cn1; CN(C)c1c[nH+]c(-c2ccccc2)cn1; 9.895